Computed bond dissociation enthalpy by substituent (gas phase, 298.15 K, ±0.02 eV):

substituent,molecule,product,bond dissociation enthalpy (eV)
bromo,C=CC(N)C(=O)NCBr,C=C[C](N)C(=O)NCBr + [H],3.154
methylthio,C=CC(N)C(=O)NCSC,C=C[C](N)C(=O)NCSC + [H],3.169
2-oxopropyl,C=CC(N)C(=O)NCCC(C)=O,C=C[C](N)C(=O)NCCC(C)=O + [H],3.204
acetamido,C=CC(N)C(=O)NCNC(C)=O,C=C[C](N)C(=O)NCNC(C)=O + [H],3.210
aminomethyl,C=CC(N)C(=O)NCCN,C=C[C](N)C(=O)NCCN + [H],3.229
hydroxy,C=CC(N)C(=O)NCO,C=C[C](N)C(=O)NCO + [H],3.229
methoxy,C=CC(N)C(=O)NCOC,C=C[C](N)C(=O)NCOC + [H],3.229
acetoxy,C=CC(N)C(=O)NCOC(C)=O,C=C[C](N)C(=O)NCOC(C)=O + [H],3.234
mercapto,C=CC(N)C(=O)NCS,C=C[C](N)C(=O)NCS + [H],3.237
formyl,C=CC(N)C(=O)NCC=O,C=C[C](N)C(=O)NCC=O + [H],3.239
ethynyl,C#CCNC(=O)C(N)C=C,C#CCNC(=O)[C](N)C=C + [H],3.248
trifluoromethoxy,C=CC(N)C(=O)NCOC(F)(F)F,C=C[C](N)C(=O)NCOC(F)(F)F + [H],3.251
methylsulfonyl,C=CC(N)C(=O)NCS(C)(=O)=O,C=C[C](N)C(=O)NCS(C)(=O)=O + [H],3.255
amino,C=CC(N)C(=O)NCN,C=C[C](N)C(=O)NCN + [H],3.255
vinyl,C=CCNC(=O)C(N)C=C,C=CCNC(=O)[C](N)C=C + [H],3.255
nitro,C=CC(N)C(=O)NC[N+](=O)[O-],C=C[C](N)C(=O)NC[N+](=O)[O-] + [H],3.259
phenyl,C=CC(N)C(=O)NCc1ccccc1,C=C[C](N)C(=O)NCc1ccccc1 + [H],3.260
cyclopropyl,C=CC(N)C(=O)NCC1CC1,C=C[C](N)C(=O)NCC1CC1 + [H],3.261
carbamoyl,C=CC(N)C(=O)NCC(N)=O,C=C[C](N)C(=O)NCC(N)=O + [H],3.263
cyano,C=CC(N)C(=O)NCC#N,C=C[C](N)C(=O)NCC#N + [H],3.265
methoxycarbonyl,C=CC(N)C(=O)NCC(=O)OC,C=C[C](N)C(=O)NCC(=O)OC + [H],3.267
methyl,C=CC(N)C(=O)NCC,C=C[C](N)C(=O)NCC + [H],3.267
H,C=CC(N)C(=O)NC,C=C[C](N)C(=O)NC + [H],3.267
ethyl,C=CC(N)C(=O)NCCC,C=C[C](N)C(=O)NCCC + [H],3.267
dimethylamino,C=CC(N)C(=O)NCN(C)C,C=C[C](N)C(=O)NCN(C)C + [H],3.270
isopropyl,C=CC(N)C(=O)NCC(C)C,C=C[C](N)C(=O)NCC(C)C + [H],3.270
hydroxymethyl,C=CC(N)C(=O)NCCO,C=C[C](N)C(=O)NCCO + [H],3.272
fluoro,C=CC(N)C(=O)NCF,C=C[C](N)C(=O)NCF + [H],3.273
trifluoromethyl,C=CC(N)C(=O)NCC(F)(F)F,C=C[C](N)C(=O)NCC(F)(F)F + [H],3.274
silyl,C=CC(N)C(=O)NC[SiH3],C=C[C](N)C(=O)NC[SiH3] + [H],3.275
carboxy,C=CC(N)C(=O)NCC(=O)O,C=C[C](N)C(=O)NCC(=O)O + [H],3.278
chloro,C=CC(N)C(=O)NCCl,C=C[C](N)C(=O)NCCl + [H],3.279
acetyl,C=CC(N)C(=O)NCC(C)=O,C=C[C](N)C(=O)NCC(C)=O + [H],3.283
benzyl,C=CC(N)C(=O)NCCc1ccccc1,C=C[C](N)C(=O)NCCc1ccccc1 + [H],3.285
tert-butyl,C=CC(N)C(=O)NCC(C)(C)C,C=C[C](N)C(=O)NCC(C)(C)C + [H],3.292

substituent,molecule,product,bond dissociation enthalpy (eV)
cyclopropyl,Fc1ncccc1C1CC1,Fc1nc[c]cc1C1CC1 + [H],4.942
methoxy,COc1cccnc1F,COc1c[c]cnc1F + [H],4.947
dimethylamino,CN(C)c1cccnc1F,CN(C)c1c[c]cnc1F + [H],4.950
amino,Nc1cccnc1F,Nc1c[c]cnc1F + [H],4.950
tert-butyl,CC(C)(C)c1cccnc1F,CC(C)(C)c1c[c]cnc1F + [H],4.956
hydroxy,Oc1cccnc1F,Oc1c[c]cnc1F + [H],4.959
aminomethyl,NCc1cccnc1F,NCc1c[c]cnc1F + [H],4.960
acetamido,CC(=O)Nc1cccnc1F,CC(=O)Nc1c[c]cnc1F + [H],4.961
ethyl,CCc1cccnc1F,CCc1c[c]cnc1F + [H],4.962
benzyl,Fc1ncccc1Cc1ccccc1,Fc1nc[c]cc1Cc1ccccc1 + [H],4.962
isopropyl,CC(C)c1cccnc1F,CC(C)c1c[c]cnc1F + [H],4.962
methylthio,CSc1cccnc1F,CSc1c[c]cnc1F + [H],4.962
methyl,Cc1cccnc1F,Cc1c[c]cnc1F + [H],4.962
hydroxymethyl,OCc1cccnc1F,OCc1c[c]cnc1F + [H],4.964
vinyl,C=Cc1cccnc1F,C=Cc1c[c]cnc1F + [H],4.965
phenyl,Fc1ncccc1-c1ccccc1,Fc1nc[c]cc1-c1ccccc1 + [H],4.965
mercapto,Fc1ncccc1S,Fc1nc[c]cc1S + [H],4.970
acetoxy,CC(=O)Oc1cccnc1F,CC(=O)Oc1c[c]cnc1F + [H],4.970
fluoro,Fc1cccnc1F,Fc1c[c]cnc1F + [H],4.972
bromo,Fc1ncccc1Br,Fc1nc[c]cc1Br + [H],4.972
chloro,Fc1ncccc1Cl,Fc1nc[c]cc1Cl + [H],4.973
H,Fc1ccccn1 (2-fluoropyridine),Fc1cc[c]cn1 + [H],4.976
ethynyl,C#Cc1cccnc1F,C#Cc1c[c]cnc1F + [H],4.977
acetyl,CC(=O)c1cccnc1F,CC(=O)c1c[c]cnc1F + [H],4.979
formyl,O=Cc1cccnc1F,O=Cc1c[c]cnc1F + [H],4.983
carbamoyl,NC(=O)c1cccnc1F,NC(=O)c1c[c]cnc1F + [H],4.984
methoxycarbonyl,COC(=O)c1cccnc1F,COC(=O)c1c[c]cnc1F + [H],4.987
carboxy,O=C(O)c1cccnc1F,O=C(O)c1c[c]cnc1F + [H],4.992
methylsulfonyl,CS(=O)(=O)c1cccnc1F,CS(=O)(=O)c1c[c]cnc1F + [H],4.999
trifluoromethyl,Fc1ncccc1C(F)(F)F,Fc1nc[c]cc1C(F)(F)F + [H],5.002
cyano,N#Cc1cccnc1F,N#Cc1c[c]cnc1F + [H],5.003
nitro,O=[N+]([O-])c1cccnc1F,O=[N+]([O-])c1c[c]cnc1F + [H],5.006